Relaxed molecules, calculated positions (Å). Atoms in the order of the SMILES, hydrogens last

atom x y z
C1 -1.099 -2.652 -0.073
Si2 -1.676 -0.918 0.290
C3 -1.957 -0.650 2.111
C4 -3.196 -0.491 -0.696
C5 -0.345 0.345 -0.333
O6 -0.605 1.221 -1.140
C7 1.071 0.203 0.253
O8 1.226 -0.649 1.113
C9 2.147 1.060 -0.220
C10 2.216 2.058 -1.155
C11 3.567 2.501 -1.164
C12 4.212 1.742 -0.237
O13 3.373 0.864 0.345
H14 -0.211 -2.891 0.509
H15 -0.864 -2.782 -1.130
H16 -1.884 -3.367 0.181
H17 -2.749 -1.309 2.469
H18 -1.050 -0.861 2.676
H19 -2.262 0.376 2.318
H20 -3.019 -0.618 -1.763
H21 -3.488 0.545 -0.530
H22 -4.033 -1.132 -0.411
H23 1.392 2.413 -1.745
H24 4.001 3.275 -1.770
H25 5.231 1.713 0.104

SMILES: C[Si](C)(C)C(=O)C(=O)c1ccco1

atom x y z
C1 2.252 -0.657 -0.769
C2 0.923 -0.550 -1.464
O3 0.750 -0.994 -2.579
C4 -0.200 0.145 -0.729
C5 -1.306 0.394 -1.449
C6 -2.440 1.102 -0.950
N7 -3.373 1.681 -0.582
C8 -0.006 0.524 0.692
C9 0.047 -0.556 1.746
C10 -1.109 0.398 1.701
H11 2.587 0.326 -0.434
H12 2.160 -1.281 0.119
H13 2.976 -1.086 -1.453
H14 -1.347 0.062 -2.478
H15 0.684 1.344 0.844
H16 0.777 -0.453 2.533
H17 -0.142 -1.570 1.422
H18 -2.060 0.013 1.369
H19 -1.174 1.162 2.461

SMILES: CC(=O)/C(=C/C#N)C1CC1

atom x y z
O1 -0.942 -2.171 -2.035
C2 -0.143 -1.731 -1.015
C3 1.197 -1.783 -1.087
C4 2.114 -1.285 -0.069
C5 2.060 -0.134 0.677
C6 3.160 0.008 1.565
C7 4.042 -1.029 1.476
S8 3.535 -2.186 0.321
C9 -0.957 -1.248 0.141
C10 -1.475 0.167 0.001
C11 -1.354 1.059 1.066
C12 -1.834 2.361 0.976
C13 -2.441 2.774 -0.200
Cl14 -3.041 4.393 -0.327
C15 -2.580 1.905 -1.276
C16 -2.098 0.606 -1.168
H17 -0.386 -2.453 -2.768
H18 1.641 -2.236 -1.968
H19 1.277 0.601 0.558
H20 3.296 0.849 2.226
H21 4.961 -1.171 2.018
H22 -1.803 -1.932 0.243
H23 -0.357 -1.319 1.047
H24 -0.873 0.734 1.980
H25 -1.735 3.048 1.803
H26 -3.060 2.245 -2.181
H27 -2.207 -0.072 -2.002

SMILES: O/C(=C/c1cccs1)Cc1ccc(Cl)cc1

atom x y z
C1 -1.319 -1.979 -2.221
C2 -1.666 -1.087 -1.294
C3 -0.852 0.108 -0.917
C4 -0.405 0.066 0.554
C5 0.658 -1.016 0.832
C6 2.018 -0.293 0.748
C7 1.651 1.139 1.009
C8 0.328 1.331 0.920
C9 -0.315 2.634 1.089
O10 -1.508 2.821 0.969
H11 -0.398 -1.875 -2.779
H12 -1.948 -2.826 -2.454
H13 -2.599 -1.220 -0.755
H14 0.030 0.175 -1.561
H15 -1.441 1.015 -1.067
H16 -1.291 -0.067 1.176
H17 0.578 -1.852 0.141
H18 0.524 -1.404 1.841
H19 2.473 -0.384 -0.242
H20 2.746 -0.677 1.463
H21 2.372 1.922 1.206
H22 0.364 3.467 1.342

SMILES: C=CC[C@H]1CCC=C1C=O